Distorted molecules: calculated positions (Å) and forces (kJ/mol/Å, ±0.9); atoms in the order of the SMILES, hydrogens last

CC#C[C@@H](C[C@H]1CO1)N=O

Energy above the relaxed shape: 101.8 kJ/mol

atom x y z Fx Fy Fz
C1 0.050 -2.919 2.143 -82.9 -368.2 -578.6
C2 0.161 -2.070 0.899 -32.2 -218.0 397.5
C3 0.255 -1.241 0.066 39.4 193.2 -260.7
C4 0.508 -0.364 -1.070 -33.9 15.3 -121.8
C5 0.608 1.122 -0.676 -170.8 -84.1 78.6
C6 -0.725 1.526 -0.049 51.9 122.0 144.7
C7 -1.263 2.935 -0.231 300.5 -50.3 -117.9
O8 -1.747 1.867 -0.924 -197.1 -213.5 -142.2
N9 1.839 -0.746 -1.686 -53.1 -16.3 -137.9
O10 1.695 -0.936 -2.890 55.4 13.8 129.7
H11 -0.981 -3.096 2.364 -63.7 14.0 23.5
H12 0.543 -2.572 2.939 201.4 120.5 267.1
H13 0.421 -4.027 1.765 -53.1 260.2 134.9
H14 -0.217 -0.500 -1.933 47.0 15.5 122.2
H15 1.391 1.246 0.034 64.2 6.7 61.5
H16 0.794 1.758 -1.507 14.5 31.4 -86.5
H17 -1.042 1.022 0.912 36.5 33.6 -126.9
H18 -1.869 3.366 0.475 -133.2 91.1 153.7
H19 -0.705 3.574 -0.914 9.0 32.8 58.8

Bond to hydrogen, length, relaxed length, force on H away from its neighbour:
C1–H11 1.069 1.088 64.0
C1–H12 0.999 1.088 354.2
C1–H13 1.228 1.088 -292.3
C4–H14 1.135 1.091 -124.8
C5–H15 1.064 1.091 89.0
C5–H16 1.063 1.092 89.0
C6–H17 1.130 1.085 -133.1
C7–H18 1.025 1.082 222.8
C7–H19 1.089 1.082 -13.0

FC(F)(F)[C@@H]1CC[C@H]1c1cccs1

Energy above the relaxed shape: 37.2 kJ/mol

atom x y z Fx Fy Fz
F1 -0.691 1.403 -2.232 -22.4 119.6 -5.4
C2 -0.836 0.119 -2.371 12.0 -214.5 1.8
F3 -0.484 -0.217 -3.642 -20.3 23.3 59.4
F4 -2.143 -0.215 -2.232 27.9 46.5 -22.2
C5 -0.006 -0.627 -1.345 39.1 38.2 -83.9
C6 -0.101 -2.138 -1.230 -78.6 -35.1 26.6
C7 0.032 -2.017 0.313 67.0 312.1 -277.6
C8 -0.424 -0.483 0.117 203.2 -84.2 89.0
C9 0.195 0.567 0.989 -27.5 -20.1 -41.3
C10 -0.436 1.605 1.604 -77.8 14.5 6.7
C11 0.448 2.450 2.327 -97.8 -13.0 -23.3
C12 1.728 2.050 2.220 114.7 81.0 89.3
S13 1.877 0.666 1.302 53.2 -119.6 -80.8
H14 1.024 -0.338 -1.528 18.3 23.2 20.8
H15 -1.096 -2.446 -1.534 -22.6 -19.2 15.1
H16 0.597 -2.761 -1.751 50.3 -11.1 -27.4
H17 1.056 -2.030 0.592 88.1 -10.7 35.2
H18 -0.538 -2.585 0.916 -182.2 -188.9 188.2
H19 -1.468 -0.432 0.189 -146.6 14.2 10.9
H20 -1.520 1.744 1.532 48.4 1.5 8.5
H21 0.112 3.275 2.899 -9.5 61.7 35.0
H22 2.606 2.494 2.694 -37.1 -19.7 -24.5

Bond to hydrogen, length, relaxed length, force on H away from its neighbour:
C5–H14 1.085 1.090 20.0
C6–H15 1.085 1.088 21.9
C6–H16 1.071 1.086 52.6
C7–H17 1.061 1.089 94.4
C7–H18 1.006 1.085 322.8
C8–H19 1.048 1.090 147.5
C10–H20 1.095 1.080 -48.3
C11–H21 1.059 1.078 70.0
C12–H22 1.092 1.077 -48.5

O=C1OC[C@@H]([N+](=O)[O-])[C@H]1c1cccs1

Energy above the relaxed shape: 41.6 kJ/mol

atom x y z Fx Fy Fz
O1 -0.625 -2.280 1.414 -95.2 -27.8 -1.2
C2 0.288 -1.624 1.050 91.1 -77.1 74.5
O3 1.526 -2.192 0.898 35.6 148.7 -59.1
C4 2.462 -1.164 0.431 -90.0 -19.3 36.8
C5 1.627 0.072 0.022 54.6 -22.3 113.6
N6 1.287 0.026 -1.396 -123.0 -74.5 -235.0
O7 1.406 1.084 -2.058 -21.7 -202.5 104.3
O8 0.818 -1.087 -1.829 116.2 272.2 85.6
C9 0.357 -0.132 0.903 22.3 99.0 -116.5
C10 -0.888 0.534 0.398 206.4 12.7 136.3
C11 -1.820 0.025 -0.376 -230.5 -270.8 -245.6
C12 -2.867 0.939 -0.701 10.4 2.0 17.2
C13 -2.656 2.145 -0.120 42.2 15.6 14.1
S14 -1.190 2.164 0.785 -37.5 57.1 8.1
H15 2.989 -1.554 -0.406 39.9 -40.5 -57.9
H16 3.159 -0.941 1.234 -9.0 13.4 8.1
H17 2.164 1.020 0.167 -36.0 -36.9 7.2
H18 0.606 0.297 1.866 11.8 -13.9 36.6
H19 -1.852 -1.032 -0.783 29.8 138.8 74.2
H20 -3.734 0.725 -1.305 7.6 -12.2 -3.6
H21 -3.247 3.027 -0.197 -25.2 38.2 2.6

Bond to hydrogen, length, relaxed length, force on H away from its neighbour:
C4–H15 1.063 1.085 80.2
C4–H16 1.086 1.090 3.0
C5–H17 1.099 1.083 -48.5
C9–H18 1.083 1.094 29.7
C11–H19 1.133 1.078 -157.0
C12–H20 1.078 1.078 -1.7
C13–H21 1.064 1.076 45.5

O=C(O)[C@@H](Cc1ccccc1)NCCO

Energy above the relaxed shape: 66.0 kJ/mol

atom x y z Fx Fy Fz
O1 0.812 1.231 -1.901 -2.2 -2.0 1.8
C2 0.207 0.293 -1.446 3.1 2.7 -2.9
O3 0.150 -0.906 -2.044 0.1 -0.7 -1.4
C4 -0.567 0.343 -0.137 1.0 1.1 1.3
C5 0.433 0.360 1.025 1.1 0.0 0.5
C6 1.373 -0.813 1.009 -4.8 3.3 1.1
C7 0.963 -2.054 1.498 39.1 -2.9 -14.8
C8 1.812 -3.152 1.448 207.3 -104.8 -54.5
C9 3.166 -3.126 0.901 -667.2 860.7 36.3
C10 3.505 -1.792 0.417 53.5 -229.4 38.6
C11 2.652 -0.694 0.468 -4.2 -40.9 12.3
N12 -1.412 1.519 -0.063 -1.4 3.1 -1.4
C13 -2.445 1.569 -1.099 2.0 -0.9 1.9
C14 -3.411 2.685 -0.760 -1.2 1.6 -1.6
O15 -3.994 2.482 0.510 -0.2 0.6 0.2
H16 0.702 -0.849 -2.836 -0.2 -0.2 1.3
H17 -1.194 -0.546 -0.070 -0.4 -1.4 -0.5
H18 1.000 1.292 0.967 0.2 -0.2 -0.8
H19 -0.146 0.381 1.947 -0.7 -0.4 0.4
H20 -0.027 -2.157 1.924 4.6 -5.7 -0.1
H21 1.481 -4.105 1.834 -22.6 0.3 9.0
H22 3.750 -3.876 0.870 386.3 -496.8 -20.7
H23 4.496 -1.683 -0.003 2.7 22.2 -6.4
H24 2.980 0.264 0.085 4.5 -5.5 -0.5
H25 -0.818 2.337 -0.158 -0.4 -1.9 0.5
H26 -2.035 1.716 -2.105 -0.2 0.3 -0.6
H27 -2.980 0.618 -1.081 -0.6 -0.4 -0.2
H28 -4.220 2.718 -1.488 1.5 0.3 1.2
H29 -2.884 3.647 -0.797 -1.1 -1.3 -0.1
H30 -3.271 2.197 1.080 0.5 -0.8 0.0

Bond to hydrogen, length, relaxed length, force on H away from its neighbour:
O3–H16 0.967 0.967 -1.2
C4–H17 1.090 1.090 1.3
C5–H18 1.092 1.092 0.0
C5–H19 1.089 1.089 0.7
C7–H20 1.083 1.083 -3.7
C8–H21 1.080 1.080 9.9
C9–H22 0.951 1.080 629.7
C10–H23 1.082 1.082 7.2
C11–H24 1.083 1.083 -3.3
N12–H25 1.015 1.015 -1.8
C13–H26 1.096 1.096 0.5
C13–H27 1.091 1.091 0.6
C14–H28 1.089 1.089 -1.9
C14–H29 1.098 1.098 -1.7
O15–H30 0.964 0.964 0.6